Conformers (calculated, gas phase, atoms numbered as in the SMILES, hydrogens last, from a machine-learned potential, ±0.1 kcal/mol):

COc1ccc(C[C@@H](O)[C@@H](O)OC(F)(F)F)cc1

conformer: shape, energy above the lowest (kcal/mol)
- 1: C1-O2-C3-C4 180°; C5-C6-C7-C8 -76°; C6-C7-C8-O9 179°; C7-C8-O9-H27 54°; C7-C8-C10-O11 -177°; hydrogen bond O11-H···O9 2.19 Å, 0.00
- 2: C1-O2-C3-C4 180°; C5-C6-C7-C8 -93°; C6-C7-C8-O9 62°; C7-C8-O9-H27 -56°; C7-C8-C10-O11 -174°; hydrogen bond O11-H···O9 2.13 Å, 1.39
- 3: C1-O2-C3-C4 1°; C5-C6-C7-C8 -102°; C6-C7-C8-O9 -44°; C7-C8-O9-H27 50°; C7-C8-C10-O11 179°; hydrogen bond O11-H···O9 2.19 Å, 1.72
- 4: C1-O2-C3-C4 0°; C5-C6-C7-C8 -81°; C6-C7-C8-O9 70°; C7-C8-O9-H27 -175°; C7-C8-C10-O11 65°, 2.37
- 5: C1-O2-C3-C4 0°; C5-C6-C7-C8 77°; C6-C7-C8-O9 -69°; C7-C8-O9-H27 175°; C7-C8-C10-O11 62°, 2.65

COc1ccc(C[C@@H](O)[C@@H](O)[S@@](C)=O)cc1

- 1: C1-O2-C3-C4 0°; C5-C6-C7-C8 98°; C6-C7-C8-O9 71°; C7-C8-O9-H25 68°; C7-C8-C10-O11 -174°; hydrogen bond O9-H···O14 1.92 Å; hydrogen bond O11-H···O9 2.08 Å, 0.00
- 2: C1-O2-C3-C4 -1°; C5-C6-C7-C8 78°; C6-C7-C8-O9 -70°; C7-C8-O9-H25 176°; C7-C8-C10-O11 161°; hydrogen bond O11-H···O14 1.77 Å, 0.65
- 3: C1-O2-C3-C4 -1°; C5-C6-C7-C8 85°; C6-C7-C8-O9 -62°; C7-C8-O9-H25 -78°; C7-C8-C10-O11 54°; hydrogen bond O11-H···O14 1.88 Å, 1.15
- 4: C1-O2-C3-C4 0°; C5-C6-C7-C8 -105°; C6-C7-C8-O9 -57°; C7-C8-O9-H25 72°; C7-C8-C10-O11 -66°, 1.16
- 5: C1-O2-C3-C4 179°; C5-C6-C7-C8 -80°; C6-C7-C8-O9 68°; C7-C8-O9-H25 180°; C7-C8-C10-O11 176°; hydrogen bond O11-H···O14 1.77 Å, 1.99

COc1ccc(C[C@@H](O)[C@@H](O)[S@](C)=O)cc1

- 1: C1-O2-C3-C4 0°; C5-C6-C7-C8 -97°; C6-C7-C8-O9 60°; C7-C8-O9-H25 -47°; C7-C8-C10-O11 69°; hydrogen bond O11-H···O14 1.93 Å, 0.00
- 2: C1-O2-C3-C4 -178°; C5-C6-C7-C8 104°; C6-C7-C8-O9 173°; C7-C8-O9-H25 173°; C7-C8-C10-O11 -173°; hydrogen bond O11-H···O14 2.03 Å, 1.41
- 3: C1-O2-C3-C4 0°; C5-C6-C7-C8 105°; C6-C7-C8-O9 71°; C7-C8-O9-H25 175°; C7-C8-C10-O11 -171°; hydrogen bond O11-H···O14 2.02 Å, 2.53
- 4: C1-O2-C3-C4 1°; C5-C6-C7-C8 -97°; C6-C7-C8-O9 58°; C7-C8-O9-H25 -48°; C7-C8-C10-O11 -65°; hydrogen bond O11-H···O9 2.15 Å, 3.33
- 5: C1-O2-C3-C4 180°; C5-C6-C7-C8 100°; C6-C7-C8-O9 176°; C7-C8-O9-H25 -56°; C7-C8-C10-O11 177°; hydrogen bond O11-H···O9 2.19 Å, 3.34

COc1ccc(C[C@@H](O)[C@H](O)[S@@](C)=O)cc1

- 1: C1-O2-C3-C4 1°; C5-C6-C7-C8 104°; C6-C7-C8-O9 177°; C7-C8-O9-H25 -171°; C7-C8-C10-O11 -73°; hydrogen bond O9-H···O14 1.92 Å; hydrogen bond O11-H···O9 2.08 Å, 0.00
- 2: C1-O2-C3-C4 180°; C5-C6-C7-C8 -74°; C6-C7-C8-O9 172°; C7-C8-O9-H25 80°; C7-C8-C10-O11 -78°; hydrogen bond O9-H···O11 2.18 Å; hydrogen bond O11-H···O14 2.01 Å, 2.08
- 3: C1-O2-C3-C4 -1°; C5-C6-C7-C8 -81°; C6-C7-C8-O9 68°; C7-C8-O9-H25 -172°; C7-C8-C10-O11 -72°; hydrogen bond O9-H···O14 1.91 Å; hydrogen bond O11-H···O9 2.08 Å, 2.15
- 4: C1-O2-C3-C4 -1°; C5-C6-C7-C8 78°; C6-C7-C8-O9 59°; C7-C8-O9-H25 -52°; C7-C8-C10-O11 -73°; hydrogen bond O11-H···O9 2.08 Å, 2.34
- 5: C1-O2-C3-C4 -179°; C5-C6-C7-C8 75°; C6-C7-C8-O9 -67°; C7-C8-O9-H25 172°; C7-C8-C10-O11 -180°; hydrogen bond O11-H···O14 2.06 Å, 2.59